Conformers (calculated, gas phase, atoms numbered as in the SMILES, hydrogens last, ±0.4 kJ/mol):

**C#C[C@H](C)CCNC(C)=O**

conformer: shape, ΔE (kJ/mol)
1: C2-C3-C5-C6 -53°; C3-C5-C6-N7 -56°; C5-C6-N7-C8 -77°; C6-N7-C8-C9 180°, 0.00
2: C2-C3-C5-C6 -169°; C3-C5-C6-N7 65°; C5-C6-N7-C8 -100°; C6-N7-C8-C9 179°, 3.18
3: C2-C3-C5-C6 -57°; C3-C5-C6-N7 79°; C5-C6-N7-C8 90°; C6-N7-C8-C9 -173°, 3.62
4: C2-C3-C5-C6 -80°; C3-C5-C6-N7 56°; C5-C6-N7-C8 -96°; C6-N7-C8-C9 173°, 5.60
5: C2-C3-C5-C6 -176°; C3-C5-C6-N7 59°; C5-C6-N7-C8 80°; C6-N7-C8-C9 -179°, 8.52

**OB(O)c1nnc(C[C@H]2CCCCO2)s1**

1: H16-O1-B2-O3 0°; O1-B2-O3-H17 -180°; O1-B2-C4-N5 179°; N6-C7-C8-C9 -127°; C7-C8-C9-C10 172°; C8 on C9 equatorial, 0.00
2: H16-O1-B2-O3 180°; O1-B2-O3-H17 0°; O1-B2-C4-N5 1°; N6-C7-C8-C9 117°; C7-C8-C9-C10 -56°; C8 on C9 equatorial, 0.53
3: H16-O1-B2-O3 0°; O1-B2-O3-H17 180°; O1-B2-C4-N5 -179°; N6-C7-C8-C9 -106°; C7-C8-C9-C10 62°; C8 on C9 equatorial, 4.29
4: H16-O1-B2-O3 0°; O1-B2-O3-H17 0°; O1-B2-C4-N5 179°; N6-C7-C8-C9 117°; C7-C8-C9-C10 -55°; C8 on C9 equatorial, 32.52

**C/N=C(\C)CN**

1: N2-C3-C5-N6 0°; C3-C5-N6-H15 -56°, 0.00
2: N2-C3-C5-N6 -118°; C3-C5-N6-H15 72°, 4.44
3: N2-C3-C5-N6 -128°; C3-C5-N6-H15 164°, 13.31

**C=C/C=C(/CC(=O)O)C(=O)Cc1ccccc1**

1: C1-C2-C3-C4 179°; C3-C4-C5-C6 -116°; C4-C5-C6-O7 20°; C5-C6-O8-H24 -179°; C3-C4-C9-O10 -175°, 0.00
2: C1-C2-C3-C4 177°; C3-C4-C5-C6 -87°; C4-C5-C6-O7 125°; C5-C6-O8-H24 3°; C3-C4-C9-O10 133°; hydrogen bond O8-H···O10 1.77 Å, 1.35
3: C1-C2-C3-C4 180°; C3-C4-C5-C6 118°; C4-C5-C6-O7 0°; C5-C6-O8-H24 -179°; C3-C4-C9-O10 141°, 2.49
4: C1-C2-C3-C4 -174°; C3-C4-C5-C6 -113°; C4-C5-C6-O7 -114°; C5-C6-O8-H24 -172°; C3-C4-C9-O10 -131°, 4.53
5: C1-C2-C3-C4 -176°; C3-C4-C5-C6 -125°; C4-C5-C6-O7 -1°; C5-C6-O8-H24 179°; C3-C4-C9-O10 -118°, 5.13

**C=C/C=C(\CC(=O)O)C(=O)Cc1ccccc1**

1: C1-C2-C3-C4 180°; C3-C4-C5-C6 91°; C4-C5-C6-O7 -110°; C5-C6-O8-H24 -2°; C3-C4-C9-O10 -164°; hydrogen bond O8-H···O10 1.85 Å, 0.00
2: C1-C2-C3-C4 -179°; C3-C4-C5-C6 112°; C4-C5-C6-O7 -16°; C5-C6-O8-H24 179°; C3-C4-C9-O10 177°, 2.28
3: C1-C2-C3-C4 -178°; C3-C4-C5-C6 -109°; C4-C5-C6-O7 12°; C5-C6-O8-H24 -179°; C3-C4-C9-O10 -172°, 4.00
4: C1-C2-C3-C4 179°; C3-C4-C5-C6 113°; C4-C5-C6-O7 -15°; C5-C6-O8-H24 179°; C3-C4-C9-O10 172°, 8.79
5: C1-C2-C3-C4 180°; C3-C4-C5-C6 74°; C4-C5-C6-O7 -119°; C5-C6-O8-H24 -179°; C3-C4-C9-O10 174°, 11.11

**FC(F)(F)c1ccc([C@H]2COCO2)cc1**

1: F1-C2-C5-C6 -33°; C7-C8-C9-C10 -86°, 0.00
2: F1-C2-C5-C6 4°; C7-C8-C9-C10 -82°, 0.30
3: F1-C2-C5-C6 -81°; C7-C8-C9-C10 -28°, 5.41